# Conformers, calculated (gas phase, atoms numbered as in the SMILES, hydrogens last, machine-learned potential, ±0.1 kcal/mol)

## C=CC/C=C\CN

conformer: shape | relative energy (kcal/mol)
1: C1-C2-C3-C4 -10°; C2-C3-C4-C5 105°; C4-C5-C6-N7 -124°; C5-C6-N7-H17 -177° | 0.00
2: C1-C2-C3-C4 -11°; C2-C3-C4-C5 103°; C4-C5-C6-N7 123°; C5-C6-N7-H17 177° | 0.00
3: C1-C2-C3-C4 116°; C2-C3-C4-C5 110°; C4-C5-C6-N7 119°; C5-C6-N7-H17 178° | 0.13
4: C1-C2-C3-C4 -117°; C2-C3-C4-C5 -116°; C4-C5-C6-N7 115°; C5-C6-N7-H17 -53° | 0.17
5: C1-C2-C3-C4 120°; C2-C3-C4-C5 -85°; C4-C5-C6-N7 112°; C5-C6-N7-H17 177° | 0.47

## C=CC/C=C/CNC(C)=O

1: C1-C2-C3-C4 -116°; C2-C3-C4-C5 -118°; C4-C5-C6-N7 -119°; C5-C6-N7-C8 -91°; C6-N7-C8-C9 174° | 0.00
2: C1-C2-C3-C4 -116°; C2-C3-C4-C5 -118°; C4-C5-C6-N7 -119°; C5-C6-N7-C8 -111°; C6-N7-C8-C9 177° | 0.01
3: C1-C2-C3-C4 117°; C2-C3-C4-C5 115°; C4-C5-C6-N7 -119°; C5-C6-N7-C8 -118°; C6-N7-C8-C9 179° | 0.04
4: C1-C2-C3-C4 -117°; C2-C3-C4-C5 -118°; C4-C5-C6-N7 -118°; C5-C6-N7-C8 -135°; C6-N7-C8-C9 -178° | 0.07
5: C1-C2-C3-C4 10°; C2-C3-C4-C5 -118°; C4-C5-C6-N7 -120°; C5-C6-N7-C8 -95°; C6-N7-C8-C9 174° | 0.19

## C=CC/C=C\CNC(C)=O

1: C1-C2-C3-C4 -5°; C2-C3-C4-C5 99°; C4-C5-C6-N7 -73°; C5-C6-N7-C8 -146°; C6-N7-C8-C9 179° | 0.00
2: C1-C2-C3-C4 2°; C2-C3-C4-C5 -89°; C4-C5-C6-N7 93°; C5-C6-N7-C8 95°; C6-N7-C8-C9 -172° | 0.03
3: C1-C2-C3-C4 11°; C2-C3-C4-C5 -98°; C4-C5-C6-N7 -117°; C5-C6-N7-C8 -140°; C6-N7-C8-C9 -179° | 0.47
4: C1-C2-C3-C4 -10°; C2-C3-C4-C5 106°; C4-C5-C6-N7 120°; C5-C6-N7-C8 93°; C6-N7-C8-C9 -173° | 0.52
5: C1-C2-C3-C4 -117°; C2-C3-C4-C5 -114°; C4-C5-C6-N7 -117°; C5-C6-N7-C8 -147°; C6-N7-C8-C9 -177° | 0.57